Calculated positions (Å), relaxed molecules. Atoms in the order of the SMILES, hydrogens last

29
C8H17O3P
C -0.275 4.047 0.209
C 0.893 3.079 0.102
C 0.490 1.758 -0.553
C 1.649 0.827 -0.715
C 1.877 -0.295 -0.023
C 0.989 -0.850 1.053
P -0.080 -2.129 0.397
O 0.592 -3.269 -0.228
O -0.977 -2.444 1.659
C -1.932 -3.508 1.560
O -1.104 -1.386 -0.564
C -0.949 -1.469 -1.987
H 0.022 4.980 0.687
H -0.673 4.288 -0.777
H -1.086 3.613 0.795
H 1.298 2.870 1.095
H 1.703 3.534 -0.472
H 0.066 1.972 -1.539
H -0.310 1.292 0.024
H 2.387 1.113 -1.457
H 2.756 -0.880 -0.256
H 0.358 -0.086 1.506
H 1.583 -1.308 1.845
H -1.445 -4.420 1.227
H -2.724 -3.232 0.865
H -2.346 -3.644 2.553
H -0.334 -0.641 -2.334
H -0.485 -2.414 -2.259
H -1.944 -1.397 -2.416

Bonds of each atom but hydrogen, with their lengths:
C1: C2 1.521, H13 1.090, H14 1.090, H15 1.091
C2: C1 1.521, C3 1.529, H16 1.093, H17 1.092
C3: C2 1.529, C4 1.495, H18 1.094, H19 1.091
C4: C3 1.495, C5 1.338, H20 1.085
C5: C4 1.338, C6 1.501, H21 1.081
C6: C5 1.501, P7 1.791, H22 1.090, H23 1.091
P7: C6 1.791, O8 1.463, O9 1.580, O11 1.589
O8: P7 1.463
O9: P7 1.580, C10 1.433
C10: O9 1.433, H24 1.086, H25 1.089, H26 1.084
O11: P7 1.589, C12 1.434
C12: O11 1.434, H27 1.088, H28 1.087, H29 1.086

Double bonds: C4=C5, P7=O8

C4=C5 Z: C3 and C6 on the same side

SMILES: CCC/C=C\CP(=O)(OC)OC


19
C6H9N3O
C 1.930 0.928 0.293
N 0.554 0.602 -0.043
C -0.013 1.625 -0.911
C -0.250 0.443 1.159
C -1.506 -0.323 0.796
O -2.605 0.161 0.713
N -1.281 -1.702 0.597
C -0.961 -2.106 -0.561
C -0.702 -3.510 -0.784
N -0.473 -4.619 -1.021
H 2.360 0.133 0.898
H 2.511 1.017 -0.624
H 2.010 1.875 0.845
H 0.003 2.617 -0.439
H -1.047 1.386 -1.153
H 0.560 1.669 -1.835
H -0.547 1.399 1.607
H 0.314 -0.137 1.889
H -0.858 -1.458 -1.428

Bonds of each atom but hydrogen, with their lengths:
C1: N2 1.453, H11 1.088, H12 1.089, H13 1.099
N2: C1 1.453, C3 1.457, C4 1.455
C3: N2 1.457, H14 1.099, H15 1.089, H16 1.088
C4: N2 1.455, C5 1.515, H17 1.097, H18 1.090
C5: C4 1.515, O6 1.204, N7 1.411
O6: C5 1.204
N7: C5 1.411, C8 1.268
C8: N7 1.268, C9 1.445, H19 1.087
C9: C8 1.445, N10 1.157
N10: C9 1.157

Double bonds: C5=O6, N7=C8
Triple bond: C9#N10

N7=C8 E: C5 and C9 on opposite sides

SMILES: CN(C)CC(=O)/N=C/C#N